Tautomers (computed, isolated molecules, 298.15 K, machine-learned potential, ±0.5 kcal/mol)

tautomer A,tautomer B,ΔH (A to B) (kcal/mol),ΔG (A to B) (kcal/mol)
O=C(C[SiH3])OC(O)=CCF,O=C(C[SiH3])OC(=O)CCF,-16.1,-15.6
OC(=C[SiH3])OC(O)=CCF,O=C(C[SiH3])OC(=O)CCF,-39.7,-38.9
O=C(CCF)OC(O)=C[SiH3],O=C(C[SiH3])OC(=O)CCF,-16.0,-15.0